## Computed conformers (isolated molecules, atoms numbered as in the SMILES, hydrogens last, machine-learned potential, ±0.4 kJ/mol)

### C[C@@H](CCCl)OC(=O)CC(F)(F)F

| conformer | shape | ΔE (kJ/mol) |
| --- | --- | --- |
| 1 | C1-C2-C3-C4 179°; C2-C3-C4-Cl5 64°; C1-C2-O6-C7 83°; C2-O6-C7-O8 -4°; O6-C7-C9-C10 -79° | 0.0 |
| 2 | C1-C2-C3-C4 178°; C2-C3-C4-Cl5 63°; C1-C2-O6-C7 79°; C2-O6-C7-O8 3°; O6-C7-C9-C10 86° | 1.3 |
| 3 | C1-C2-C3-C4 177°; C2-C3-C4-Cl5 61°; C1-C2-O6-C7 81°; C2-O6-C7-O8 -2°; O6-C7-C9-C10 168° | 2.1 |
| 4 | C1-C2-C3-C4 -178°; C2-C3-C4-Cl5 178°; C1-C2-O6-C7 83°; C2-O6-C7-O8 -2°; O6-C7-C9-C10 -87° | 3.1 |
| 5 | C1-C2-C3-C4 -177°; C2-C3-C4-Cl5 178°; C1-C2-O6-C7 81°; C2-O6-C7-O8 5°; O6-C7-C9-C10 90° | 4.6 |

### C[C@@H](CCCl)OC(=O)CC(F)F

| conformer | shape | ΔE (kJ/mol) |
| --- | --- | --- |
| 1 | C1-C2-C3-C4 -178°; C2-C3-C4-Cl5 65°; C1-C2-O6-C7 82°; C2-O6-C7-O8 1°; O6-C7-C9-C10 -138° | 0.0 |
| 2 | C1-C2-C3-C4 179°; C2-C3-C4-Cl5 64°; C1-C2-O6-C7 90°; C2-O6-C7-O8 -4°; O6-C7-C9-C10 -103° | 0.3 |
| 3 | C1-C2-C3-C4 -176°; C2-C3-C4-Cl5 178°; C1-C2-O6-C7 140°; C2-O6-C7-O8 2°; O6-C7-C9-C10 149° | 3.7 |
| 4 | C1-C2-C3-C4 -58°; C2-C3-C4-Cl5 -59°; C1-C2-O6-C7 153°; C2-O6-C7-O8 0°; O6-C7-C9-C10 136° | 5.3 |
| 5 | C1-C2-C3-C4 60°; C2-C3-C4-Cl5 179°; C1-C2-O6-C7 154°; C2-O6-C7-O8 0°; O6-C7-C9-C10 -145° | 6.6 |

### C[C@@H](CCCl)OC(=O)C[C@H]1CO1

| conformer | shape | ΔE (kJ/mol) |
| --- | --- | --- |
| 1 | C1-C2-C3-C4 -176°; C2-C3-C4-Cl5 -179°; C1-C2-O6-C7 90°; C2-O6-C7-O8 -4°; O6-C7-C9-C10 -100° | 0.0 |
| 2 | C1-C2-C3-C4 -178°; C2-C3-C4-Cl5 178°; C1-C2-O6-C7 82°; C2-O6-C7-O8 1°; O6-C7-C9-C10 155° | 2.6 |
| 3 | C1-C2-C3-C4 -178°; C2-C3-C4-Cl5 179°; C1-C2-O6-C7 140°; C2-O6-C7-O8 1°; O6-C7-C9-C10 160° | 3.9 |
| 4 | C1-C2-C3-C4 -179°; C2-C3-C4-Cl5 179°; C1-C2-O6-C7 139°; C2-O6-C7-O8 0°; O6-C7-C9-C10 172° | 4.0 |